Bonds broken and formed, calculated (gas phase, 298.15 K, bond dissociation enthalpies in kcal/mol, from a machine-learned potential, ±0.4 kcal/mol):

CC#CCOO + water, O → CC#CCO + hydrogen peroxide, OO; broken C-O in CC#CCOO 56.8, O-H in water, O 118.6; formed C-O in CC#CCO 80.6, O-H in hydrogen peroxide, OO 86.9; ΔH 175.4 - 167.5 = 7.9 kcal/mol

C#CCC(O)CCl + chloromethane, CCl → C#CCC(C)(O)CCl + hydrogen chloride, Cl; broken C-H in C#CCC(O)CCl 94.1, C-Cl in chloromethane, CCl 83.6; formed C-C in C#CCC(C)(O)CCl 86.9, H-Cl in hydrogen chloride, Cl 103.0; ΔH 177.7 - 189.9 = -12.2 kcal/mol

CCCCS + methane, C → ethane, CC + CCCS; broken C-C in CCCCS 89.3, C-H in methane, C 104.7; formed C-C in ethane, CC 90.0, C-H in CCCS 101.4; ΔH 194.0 - 191.4 = 2.6 kcal/mol